# Calculated isomers (isolated molecules, 298.15 K, ±0.3 kcal/mol)

## C9H17F3N2S

{"isomer": "CC(C)(C)[C@@]1(C(F)F)CN[C@@H](F)S[C@H]1N", "delta_h_relative_to_the_lowest_isomer_listed_kcal_per_mol": 3.3}
{"isomer": "CC(C)(C)[C@@]1(C(F)F)CN[C@H](F)S[C@@H]1N", "delta_h_relative_to_the_lowest_isomer_listed_kcal_per_mol": 2.7}
{"isomer": "CC(C)(C)[C@@]1(C(F)F)CN[C@H](F)S[C@H]1N", "delta_h_relative_to_the_lowest_isomer_listed_kcal_per_mol": 4.5}
{"isomer": "CC(C)(C)[C@@]1(C(F)F)CN[C@@H](F)S[C@@H]1N", "delta_h_relative_to_the_lowest_isomer_listed_kcal_per_mol": 0.0}

## C7H13NO

{"isomer": "ON1CC[C@@H](C2CC2)C1", "delta_h_relative_to_the_lowest_isomer_listed_kcal_per_mol": 40.7}
{"isomer": "CCN(C=O)CC1CC1", "delta_h_relative_to_the_lowest_isomer_listed_kcal_per_mol": 0.0}